Electron affinities of radicals (computed, gas phase, 298.15 K, machine-learned potential, ±2 kJ/mol)

radical,anion,electron affinity (kJ/mol)
CC(C)(C)CC([NH])(N)O,CC(C)(C)CC([NH-])(N)O,162
CC(C)(C)CC(N)(N)[O],CC(C)(C)CC(N)(N)[O-],232
[O]C(=O)N(c1cccnc1)c1ccccn1,O=C([O-])N(c1cccnc1)c1ccccn1,387
CSC[N]S(=O)(=O)c1cccc(SC)c1,CSC[N-]S(=O)(=O)c1cccc(SC)c1,343
[NH]c1ccc2cccnc2c1,[NH-]c1ccc2cccnc2c1,201